Computed enthalpies of isomers of C8H15FN2O (isolated molecules, 298.15 K, machine-learned potential, ±0.9 kJ/mol)

isomer: relative enthalpy (kJ/mol)
O/C=C\N[C@@H](F)[C@@H]1CCCNC1: 0
O/C=C\N[C@@H](F)[C@H]1CCCNC1: 10
O/C=C/N[C@@H](F)[C@H]1CCCNC1: 28
O/C=C/N[C@@H](F)[C@@H]1CCCNC1: 28